# Tautomers, calculated (gas phase, 298.15 K, from a machine-learned potential, ±0.3 kcal/mol)

tautomer A: tautomer B; ΔH (A to B) (kcal/mol); ΔG (A to B) (kcal/mol); B at equilibrium (%)
CC(=O)OCN: C=C(O)OCN; 25.2; 26.4; <1